Isomers of C9H15N (calculated, gas phase, 298.15 K, machine-learned potential, ±0.8 kJ/mol)

isomer: relative enthalpy (kJ/mol)
C=C/C=C\N(C)CC(=C)C: 19
C=C/C=C/N(C)CC(=C)C: 0